Computed reaction energies (isolated molecules, 298.15 K, ±3 kJ/mol)

reaction,type,heat of reaction (kJ/mol)
CN=C(C)CC1CCC1 + C → CC=NC + CCC1CCC1,exchange of groups with methane,20.2